Bond strengths, computed (gas phase, 298.15 K, ±0.02 eV):

COC(=O)C1CCN(C#N)C1

bond	radicals formed	bond dissociation enthalpy (eV)
C-N	COC(=O)C1CC[N]C1 + [C]#N	4.655
C-O	methoxy radical, C[O] + N#CN1CCC([C]=O)C1	4.391
C-H	COC(=O)C1[CH]CN(C#N)C1 + hydrogen atom, [H]	4.353
C-H	[CH2]OC(=O)C1CCN(C#N)C1 + hydrogen atom, [H]	4.334
C-H	COC(=O)C1C[CH]N(C#N)C1 + hydrogen atom, [H]	4.044
C-H	COC(=O)C1[CH]N(C#N)CC1 + hydrogen atom, [H]	3.993
C-C	CO[C]=O + N#CN1C[CH]CC1	3.931
C-H	COC(=O)[C]1CCN(C#N)C1 + hydrogen atom, [H]	3.928
C-O	methyl radical, [CH3] + N#CN1CCC(C([O])=O)C1	3.849

COC(=O)c1cc(SC)n[nH]1

bond	radicals formed	bond dissociation enthalpy (eV)
C-H	COC(=O)c1[c]c(SC)n[nH]1 + hydrogen atom, [H]	5.288
C-C	CO[C]=O + CSc1c[c][nH]n1	4.978
C-O	methoxy radical, C[O] + CSc1cc([C]=O)[nH]n1	4.422
N-H	COC(=O)C1=CC(SC)=N[N]1 + hydrogen atom, [H]	4.319
C-H	[CH2]OC(=O)c1cc(SC)n[nH]1 + hydrogen atom, [H]	4.314
C-H	[CH2]Sc1cc(C(=O)OC)[nH]n1 + hydrogen atom, [H]	4.121
C-S	COC(=O)c1c[c]n[nH]1 + C[S]	3.979
C-O	methyl radical, [CH3] + CSc1cc(C([O])=O)[nH]n1	3.926
C-S	COC(=O)c1cc([S])n[nH]1 + methyl radical, [CH3]	2.985

FC(F)(F)CCCC(F)(F)F

bond	radicals formed	bond dissociation enthalpy (eV)
C-F	fluorine atom, [F] + F[C](F)CCCC(F)(F)F	5.528
C-H	FC(F)(F)[CH]CCC(F)(F)F + hydrogen atom, [H]	4.443
C-C	F[C](F)F + [CH2]CCC(F)(F)F	4.371
C-H	FC(F)(F)C[CH]CC(F)(F)F + hydrogen atom, [H]	4.345
C-C	[CH2]C(F)(F)F + [CH2]CC(F)(F)F	4.027

COC(=O)c1ccc2nc(C(=O)O)[nH]c2c1

bond	radicals formed	bond dissociation enthalpy (eV)
C-H	COC(=O)c1[c]c2[nH]c(C(=O)O)nc2cc1 + hydrogen atom, [H]	4.996
C-H	COC(=O)c1c[c]c2nc(C(=O)O)[nH]c2c1 + hydrogen atom, [H]	4.992
O-H	COC(=O)c1ccc2nc(C([O])=O)[nH]c2c1 + hydrogen atom, [H]	4.957
C-H	COC(=O)c1[c]cc2nc(C(=O)O)[nH]c2c1 + hydrogen atom, [H]	4.955
C-O	COC(=O)c1ccc2nc([C]=O)[nH]c2c1 + hydroxyl radical, [OH]	4.901
C-C	COC(=O)c1ccc2n[c][nH]c2c1 + O=[C]O	4.803
C-C	CO[C]=O + O=C(O)c1nc2cc[c]cc2[nH]1	4.699
N-H	COC(=O)c1ccc2c(c1)[N]C(C(=O)O)=N2 + hydrogen atom, [H]	4.622
C-O	methoxy radical, C[O] + O=[C]c1ccc2nc(C(=O)O)[nH]c2c1	4.375
C-H	[CH2]OC(=O)c1ccc2nc(C(=O)O)[nH]c2c1 + hydrogen atom, [H]	4.311
C-O	methyl radical, [CH3] + [O]C(=O)c1ccc2nc(C(=O)O)[nH]c2c1	3.823